Conformers of C=CCC[C@H](N)CC, calculated (isolated molecules, atoms numbered as in the SMILES, hydrogens last, ±0.4 kJ/mol):

conformer	shape	ΔE (kJ/mol)
1	C1-C2-C3-C4 122°; C2-C3-C4-C5 -58°; C3-C4-C5-N6 -59°; C4-C5-N6-H17 65°; C4-C5-C7-C8 -178°	0.00
2	C1-C2-C3-C4 -119°; C2-C3-C4-C5 -173°; C3-C4-C5-N6 -62°; C4-C5-N6-H17 62°; C4-C5-C7-C8 -177°	1.72
3	C1-C2-C3-C4 -123°; C2-C3-C4-C5 60°; C3-C4-C5-N6 -177°; C4-C5-N6-H17 172°; C4-C5-C7-C8 179°	2.52
4	C1-C2-C3-C4 117°; C2-C3-C4-C5 -174°; C3-C4-C5-N6 -62°; C4-C5-N6-H17 66°; C4-C5-C7-C8 -64°	3.03
5	C1-C2-C3-C4 118°; C2-C3-C4-C5 172°; C3-C4-C5-N6 -175°; C4-C5-N6-H17 173°; C4-C5-C7-C8 -180°	3.26